Calculated conformers (isolated molecules, atoms numbered as in the SMILES, hydrogens last, from a machine-learned potential, ±0.4 kJ/mol):

COc1ccc(CC(=O)COC(C)=O)cc1

conformer: shape, energy above the lowest (kJ/mol)
1: C1-O2-C3-C4 -179°; C5-C6-C7-C8 104°; C6-C7-C8-O9 129°; C7-C8-C10-O11 -167°; C8-C10-O11-C12 69°, 0.0
2: C1-O2-C3-C4 178°; C5-C6-C7-C8 -132°; C6-C7-C8-O9 -120°; C7-C8-C10-O11 -178°; C8-C10-O11-C12 72°, 0.2
3: C1-O2-C3-C4 -180°; C5-C6-C7-C8 106°; C6-C7-C8-O9 103°; C7-C8-C10-O11 -26°; C8-C10-O11-C12 -69°, 3.1
4: C1-O2-C3-C4 1°; C5-C6-C7-C8 -70°; C6-C7-C8-O9 19°; C7-C8-C10-O11 -169°; C8-C10-O11-C12 70°, 4.1
5: C1-O2-C3-C4 -1°; C5-C6-C7-C8 70°; C6-C7-C8-O9 -21°; C7-C8-C10-O11 168°; C8-C10-O11-C12 -70°, 4.1

C#C[C@H]1C[C@](S)(OCC)C[C@]1(C)F

1: C4-C5-S6-H18 -61°; C4-C5-O7-C8 -165°; C5-O7-C8-C9 -165°, 0.0
2: C4-C5-S6-H18 175°; C4-C5-O7-C8 56°; C5-O7-C8-C9 165°, 3.2
3: C4-C5-S6-H18 -53°; C4-C5-O7-C8 -177°; C5-O7-C8-C9 173°, 4.1
4: C4-C5-S6-H18 173°; C4-C5-O7-C8 60°; C5-O7-C8-C9 -179°, 5.8
5: C4-C5-S6-H18 -40°; C4-C5-O7-C8 61°; C5-O7-C8-C9 169°, 7.5

C#C[C@H]1C[C@](S)(OCC)C[C@@]1(C)F

1: C4-C5-S6-H18 175°; C4-C5-O7-C8 57°; C5-O7-C8-C9 163°, 0.0
2: C4-C5-S6-H18 -58°; C4-C5-O7-C8 179°; C5-O7-C8-C9 173°, 1.4
3: C4-C5-S6-H18 -58°; C4-C5-O7-C8 -176°; C5-O7-C8-C9 -170°, 1.5
4: C4-C5-S6-H18 -41°; C4-C5-O7-C8 64°; C5-O7-C8-C9 171°, 3.4
5: C4-C5-S6-H18 165°; C4-C5-O7-C8 175°; C5-O7-C8-C9 170°, 5.6

C=CC(=O)OCC#N

1: C1-C2-C3-O4 0°; C2-C3-O5-C6 180°; C3-O5-C6-C7 180°, 0.0
2: C1-C2-C3-O4 0°; C2-C3-O5-C6 180°; C3-O5-C6-C7 -79°, 0.1
3: C1-C2-C3-O4 179°; C2-C3-O5-C6 180°; C3-O5-C6-C7 -178°, 1.6
4: C1-C2-C3-O4 176°; C2-C3-O5-C6 178°; C3-O5-C6-C7 -80°, 2.3

[N-]=[N+]=C[C@H]1CCC[C@H](F)C1

1: N2-C3-C4-C5 -98°; C3 on C4 equatorial; F9 on C8 axial, 0.0
2: N2-C3-C4-C5 118°; C3 on C4 equatorial; F9 on C8 axial, 0.4
3: N2-C3-C4-C5 22°; C3 on C4 axial; F9 on C8 equatorial, 2.3
4: N2-C3-C4-C5 -143°; C3 on C4 axial; F9 on C8 equatorial, 2.7
5: N2-C3-C4-C5 118°; C3 on C4 axial; F9 on C8 equatorial, 6.7

C/C(=C/P(C)C)CF

1: C2-C3-P4-C5 127°; C1-C2-C7-F8 -54°, 0.0
2: C2-C3-P4-C5 78°; C1-C2-C7-F8 178°, 12.2
3: C2-C3-P4-C5 -56°; C1-C2-C7-F8 -50°, 23.0